## Reaction enthalpies from bond strengths, computed (isolated molecules, 298.15 K, bond dissociation enthalpies in kcal/mol, machine-learned potential, ±0.5 kcal/mol)

CP(C)C1SC1F + Cl → CP(C)C1SC1(F)Cl + [H][H]: ΔH 18.1 kcal/mol
  broken: C-H in CP(C)C1SC1F 101.9, Cl-H in Cl 103.0
  formed: C-Cl in CP(C)C1SC1(F)Cl 82.7, H-H in [H][H] 104.1